## Reaction thermochemistry (calculated, isolated molecules, 298.15 K, ±0.7 kcal/mol)

reaction: type | heat of reaction (kcal/mol)
CC(C)c1cc(N(C)C)on1 + ClCl → CC(C)c1noc(N(C)C)c1Cl + Cl: chlorination of the aromatic ring | -23.6
CC(C)c1cc(N(C)C)on1 + ClCl → CC(C)c1cc(N(C)CCl)on1 + Cl: chlorination of a saturated carbon | -31.7
CC(C)c1cc(N)no1 + ClCl → CC(CCl)c1cc(N)no1 + Cl: chlorination of a saturated carbon | -28.0
CC(C)c1cc(N)no1 + O[N+](=O)[O-] → CC(C)c1onc(N)c1[N+](=O)[O-] + O: nitration of the aromatic ring with nitric acid | -29.3
CC(C)c1cc(O)on1 + ClCl → CC(C)c1noc(O)c1Cl + Cl: chlorination of the aromatic ring | -24.3
CC(C)c1cc(O)on1 + O[N+](=O)[O-] → CC(C)c1noc(O)c1[N+](=O)[O-] + O: nitration of the aromatic ring with nitric acid | -31.4